Geometry (calculated, isolated molecules, Å, at the energy minimum)

CCO[C@@]1(NO)O[C@@](C)(O)[C@]1(NC(=O)C1CCCCC1)C(=O)O, C14H24N2O7

47
C14H24N2O7
C 3.875 3.103 0.674
C 3.392 2.107 -0.357
O 2.045 1.682 -0.085
C 1.090 2.251 -0.898
N 1.019 3.669 -0.685
O 0.461 3.865 0.618
O 1.275 2.031 -2.282
C 0.229 1.052 -2.357
C -0.715 1.316 -3.498
O 0.830 -0.193 -2.466
C -0.202 1.373 -0.864
N -0.139 0.284 0.053
C -0.845 -0.848 -0.160
O -1.565 -0.977 -1.147
C -0.726 -1.914 0.902
C -0.455 -3.279 0.272
C -0.413 -4.372 1.334
C -1.703 -4.399 2.148
C -1.979 -3.038 2.776
C -2.024 -1.943 1.717
C -1.468 2.194 -0.727
O -1.701 3.176 -1.388
O -2.304 1.735 0.208
H 4.937 3.297 0.531
H 3.732 2.710 1.680
H 3.346 4.049 0.574
H 3.992 1.200 -0.331
H 3.441 2.517 -1.364
H 0.310 4.042 -1.309
H 1.219 4.127 1.145
H -1.112 2.324 -3.462
H -1.536 0.601 -3.459
H -0.157 1.173 -4.422
H 0.111 -0.838 -2.461
H 0.607 0.301 0.727
H 0.100 -1.658 1.574
H -1.251 -3.484 -0.447
H 0.484 -3.251 -0.286
H -0.240 -5.340 0.864
H 0.431 -4.191 2.007
H -2.536 -4.666 1.491
H -1.646 -5.168 2.920
H -2.919 -3.057 3.330
H -1.190 -2.809 3.499
H -2.196 -0.967 2.175
H -2.851 -2.126 1.027
H -3.057 2.339 0.205

Rotational constants (GHz): 0.417, 0.164, 0.154

CC(C)Oc1nsnc1F, C5H7FN2OS

17
C5H7FN2OS
C -1.800 -0.129 -0.203
C -0.423 -0.470 -0.731
C -0.316 -0.335 -2.230
O 0.550 0.461 -0.190
C 0.954 0.238 1.055
N 0.593 -0.758 1.821
S 1.397 -0.582 3.248
N 2.227 0.791 2.899
C 1.891 1.117 1.695
F 2.381 2.183 1.096
H -1.830 -0.195 0.882
H -2.078 0.878 -0.510
H -2.529 -0.829 -0.608
H -0.132 -1.470 -0.409
H -1.023 -1.008 -2.711
H 0.687 -0.579 -2.571
H -0.549 0.686 -2.532

Rotational constants (GHz): 2.069, 0.771, 0.610

C=C(O)CO/C=C\COC, C7H12O3

22
C7H12O3
C -0.573 1.747 3.123
C -0.455 1.099 1.964
O -0.686 1.711 0.779
C -0.157 -0.366 1.885
O 0.862 -0.547 0.898
C 0.743 -1.663 0.133
C 0.971 -1.599 -1.179
C 1.254 -0.281 -1.847
O 0.191 0.655 -1.691
C -0.958 0.302 -2.437
H -0.847 2.791 3.145
H -0.408 1.226 4.051
H -0.261 1.225 0.051
H -1.056 -0.903 1.571
H 0.176 -0.746 2.851
H 0.482 -2.580 0.650
H 0.931 -2.511 -1.755
H 2.121 0.200 -1.399
H 1.452 -0.427 -2.912
H -1.343 -0.675 -2.136
H -0.729 0.283 -3.506
H -1.709 1.060 -2.240

Rotational constants (GHz): 2.127, 0.896, 0.694

S[C@@H]1CCCO[C@@H]2CCCC[C@@H]2C1, C11H20OS

33
C11H20OS
S 0.536 3.636 0.407
C 0.712 2.120 -0.593
C -0.322 2.034 -1.716
C -1.782 1.869 -1.321
C -2.086 0.588 -0.556
O -1.478 -0.536 -1.176
C -0.437 -1.209 -0.477
C -0.871 -1.716 0.895
C 0.203 -2.615 1.501
C 1.537 -1.882 1.577
C 1.948 -1.393 0.193
C 0.903 -0.453 -0.424
C 0.863 0.895 0.318
H -0.597 3.286 1.027
H 1.678 2.283 -1.079
H -0.226 2.940 -2.315
H -0.052 1.198 -2.363
H -2.123 2.723 -0.730
H -2.372 1.871 -2.239
H -3.164 0.415 -0.553
H -1.778 0.678 0.484
H -0.262 -2.090 -1.100
H -1.055 -0.885 1.580
H -1.813 -2.253 0.780
H 0.321 -3.508 0.880
H -0.108 -2.956 2.489
H 2.309 -2.533 1.989
H 1.446 -1.031 2.258
H 2.077 -2.261 -0.460
H 2.911 -0.881 0.233
H 1.204 -0.265 -1.458
H 0.083 0.902 1.078
H 1.796 1.028 0.870

Rotational constants (GHz): 1.075, 0.510, 0.408